# Bond dissociation enthalpies (computed, isolated molecules, 298.15 K, some bonds left out, machine-learned potential, ±0.6 kcal/mol)

## CC(C)c1c[nH]c2cc(CN)ccc12

| bond | radicals formed | bond dissociation enthalpy (kcal/mol) |
| --- | --- | --- |
| C-C | methyl radical ([CH3]) + C[CH]c1c[nH]c2cc(CN)ccc12 | 76.2 |
| C-C | isopropyl radical (C[CH]C) + NCc1ccc2[c]c[nH]c2c1 | 108.1 |
| C-C | CC(C)c1c[nH]c2c[c]ccc12 + [CH2]N | 95.4 |
| C-N | [CH2]c1ccc2c(C(C)C)c[nH]c2c1 + amino radical ([NH2]) | 72.9 |
| C-H | [CH2]C(C)c1c[nH]c2cc(CN)ccc12 + hydrogen atom ([H]) | 101.9 |
| C-H | C[C](C)c1c[nH]c2cc(CN)ccc12 + hydrogen atom ([H]) | 87.1 |
| N-H | CC(C)C1=C[N]c2cc(CN)ccc21 + hydrogen atom ([H]) | 90.0 |
| C-H | CC(C)c1c[nH]c2[c]c(CN)ccc12 + hydrogen atom ([H]) | 113.6 |
| C-H | CC(C)c1c[nH]c2cc([CH]N)ccc12 + hydrogen atom ([H]) | 80.2 |
| N-H | CC(C)c1c[nH]c2cc(C[NH])ccc12 + hydrogen atom ([H]) | 100.1 |
| C-H | CC(C)c1c[nH]c2cc(CN)[c]cc12 + hydrogen atom ([H]) | 112.8 |
| C-H | CC(C)c1c[nH]c2cc(CN)c[c]c12 + hydrogen atom ([H]) | 112.5 |

## CC(C)c1c[nH]c2cc(N)ccc12

| bond | radicals formed | bond dissociation enthalpy (kcal/mol) |
| --- | --- | --- |
| C-C | methyl radical ([CH3]) + C[CH]c1c[nH]c2cc(N)ccc12 | 75.6 |
| C-C | isopropyl radical (C[CH]C) + Nc1ccc2[c]c[nH]c2c1 | 107.6 |
| C-N | CC(C)c1c[nH]c2c[c]ccc12 + amino radical ([NH2]) | 102.6 |
| C-H | [CH2]C(C)c1c[nH]c2cc(N)ccc12 + hydrogen atom ([H]) | 101.3 |
| C-H | C[C](C)c1c[nH]c2cc(N)ccc12 + hydrogen atom ([H]) | 86.4 |
| C-H | CC(C)c1[c][nH]c2cc(N)ccc12 + hydrogen atom ([H]) | 118.3 |
| N-H | CC(C)C1=C[N]c2cc(N)ccc21 + hydrogen atom ([H]) | 86.1 |
| C-H | CC(C)c1c[nH]c2[c]c(N)ccc12 + hydrogen atom ([H]) | 114.1 |
| N-H | CC(C)c1c[nH]c2cc([NH])ccc12 + hydrogen atom ([H]) | 86.7 |
| C-H | CC(C)c1c[nH]c2cc(N)[c]cc12 + hydrogen atom ([H]) | 113.0 |
| C-H | CC(C)c1c[nH]c2cc(N)c[c]c12 + hydrogen atom ([H]) | 112.0 |

## CC(C)c1c[nH]c2cc(S(C)(=O)=O)ccc12

| bond | radicals formed | bond dissociation enthalpy (kcal/mol) |
| --- | --- | --- |
| C-C | methyl radical ([CH3]) + C[CH]c1c[nH]c2cc(S(C)(=O)=O)ccc12 | 76.9 |
| C-C | isopropyl radical (C[CH]C) + CS(=O)(=O)c1ccc2[c]c[nH]c2c1 | 108.9 |
| C-S | CC(C)c1c[nH]c2c[c]ccc12 + C[S](=O)=O | 85.2 |
| C-S | CC(C)c1c[nH]c2cc([S](=O)=O)ccc12 + methyl radical ([CH3]) | 71.4 |
| C-H | [CH2]C(C)c1c[nH]c2cc(S(C)(=O)=O)ccc12 + hydrogen atom ([H]) | 102.0 |
| C-H | C[C](C)c1c[nH]c2cc(S(C)(=O)=O)ccc12 + hydrogen atom ([H]) | 87.7 |
| C-H | CC(C)c1[c][nH]c2cc(S(C)(=O)=O)ccc12 + hydrogen atom ([H]) | 119.0 |
| N-H | CC(C)C1=C[N]c2cc(S(C)(=O)=O)ccc21 + hydrogen atom ([H]) | 92.4 |
| C-H | CC(C)c1c[nH]c2[c]c(S(C)(=O)=O)ccc12 + hydrogen atom ([H]) | 115.4 |
| C-H | [CH2]S(=O)(=O)c1ccc2c(C(C)C)c[nH]c2c1 + hydrogen atom ([H]) | 104.0 |
| C-H | CC(C)c1c[nH]c2cc(S(C)(=O)=O)[c]cc12 + hydrogen atom ([H]) | 114.6 |
| C-H | CC(C)c1c[nH]c2cc(S(C)(=O)=O)c[c]c12 + hydrogen atom ([H]) | 113.2 |

## CC(C)c1c[nH]c2cc(S)ccc12

| bond | radicals formed | bond dissociation enthalpy (kcal/mol) |
| --- | --- | --- |
| C-C | methyl radical ([CH3]) + C[CH]c1c[nH]c2cc(S)ccc12 | 77.1 |
| C-C | isopropyl radical (C[CH]C) + Sc1ccc2[c]c[nH]c2c1 | 107.9 |
| C-S | CC(C)c1c[nH]c2c[c]ccc12 + sulfanyl radical ([SH]) | 87.3 |
| C-H | [CH2]C(C)c1c[nH]c2cc(S)ccc12 + hydrogen atom ([H]) | 101.4 |
| C-H | C[C](C)c1c[nH]c2cc(S)ccc12 + hydrogen atom ([H]) | 86.7 |
| C-H | CC(C)c1[c][nH]c2cc(S)ccc12 + hydrogen atom ([H]) | 119.2 |
| N-H | CC(C)C1=C[N]c2cc(S)ccc21 + hydrogen atom ([H]) | 88.6 |
| C-H | CC(C)c1c[nH]c2[c]c(S)ccc12 + hydrogen atom ([H]) | 113.7 |
| S-H | CC(C)c1c[nH]c2cc([S])ccc12 + hydrogen atom ([H]) | 77.5 |
| C-H | CC(C)c1c[nH]c2cc(S)[c]cc12 + hydrogen atom ([H]) | 113.2 |
| C-H | CC(C)c1c[nH]c2cc(S)c[c]c12 + hydrogen atom ([H]) | 112.0 |

## CC(C)c1ccc2c(-c3ccccc3)c[nH]c2c1

| bond | radicals formed | bond dissociation enthalpy (kcal/mol) |
| --- | --- | --- |
| C-C | methyl radical ([CH3]) + C[CH]c1ccc2c(-c3ccccc3)c[nH]c2c1 | 75.6 |
| C-C | isopropyl radical (C[CH]C) + [c]1ccc2c(-c3ccccc3)c[nH]c2c1 | 100.8 |
| C-C | CC(C)c1ccc2[c]c[nH]c2c1 + phenyl radical ([c]1ccccc1) | 125.4 |
| C-H | [CH2]C(C)c1ccc2c(-c3ccccc3)c[nH]c2c1 + hydrogen atom ([H]) | 101.4 |
| C-H | C[C](C)c1ccc2c(-c3ccccc3)c[nH]c2c1 + hydrogen atom ([H]) | 86.6 |
| C-H | CC(C)c1[c]cc2c(-c3ccccc3)c[nH]c2c1 + hydrogen atom ([H]) | 112.2 |
| C-H | CC(C)c1c[c]c2c(-c3ccccc3)c[nH]c2c1 + hydrogen atom ([H]) | 112.2 |
| C-H | CC(C)c1ccc2c(-c3[c]cccc3)c[nH]c2c1 + hydrogen atom ([H]) | 112.5 |
| C-H | CC(C)c1ccc2c(-c3c[c]ccc3)c[nH]c2c1 + hydrogen atom ([H]) | 112.3 |
| C-H | CC(C)c1ccc2c(-c3cc[c]cc3)c[nH]c2c1 + hydrogen atom ([H]) | 112.8 |
| C-H | CC(C)c1ccc2c(-c3ccccc3)[c][nH]c2c1 + hydrogen atom ([H]) | 119.1 |
| N-H | CC(C)c1ccc2c(c1)[N]C=C2c1ccccc1 + hydrogen atom ([H]) | 87.0 |
| C-H | CC(C)c1[c]c2[nH]cc(-c3ccccc3)c2cc1 + hydrogen atom ([H]) | 113.0 |

## CC(C)c1ccc2c(C(C)(C)C)c[nH]c2c1

| bond | radicals formed | bond dissociation enthalpy (kcal/mol) |
| --- | --- | --- |
| C-C | methyl radical ([CH3]) + C[CH]c1ccc2c(C(C)(C)C)c[nH]c2c1 | 75.6 |
| C-C | isopropyl radical (C[CH]C) + CC(C)(C)c1c[nH]c2c[c]ccc12 | 100.8 |
| C-C | CC(C)c1ccc2[c]c[nH]c2c1 + tert-butyl radical (C[C](C)C) | 106.5 |
| C-C | C[C](C)c1c[nH]c2cc(C(C)C)ccc12 + methyl radical ([CH3]) | 77.0 |
| C-H | [CH2]C(C)c1ccc2c(C(C)(C)C)c[nH]c2c1 + hydrogen atom ([H]) | 101.4 |
| C-H | C[C](C)c1ccc2c(C(C)(C)C)c[nH]c2c1 + hydrogen atom ([H]) | 86.5 |
| C-H | CC(C)c1[c]cc2c(C(C)(C)C)c[nH]c2c1 + hydrogen atom ([H]) | 112.2 |
| C-H | CC(C)c1c[c]c2c(C(C)(C)C)c[nH]c2c1 + hydrogen atom ([H]) | 111.6 |
| C-H | CC(C)c1ccc2c(C(C)(C)C)[c][nH]c2c1 + hydrogen atom ([H]) | 118.6 |
| N-H | CC(C)c1ccc2c(c1)[N]C=C2C(C)(C)C + hydrogen atom ([H]) | 89.5 |
| C-H | CC(C)c1[c]c2[nH]cc(C(C)(C)C)c2cc1 + hydrogen atom ([H]) | 112.8 |

## CC(C)c1ccc2c(C(F)(F)F)c[nH]c2c1

| bond | radicals formed | bond dissociation enthalpy (kcal/mol) |
| --- | --- | --- |
| C-C | methyl radical ([CH3]) + C[CH]c1ccc2c(C(F)(F)F)c[nH]c2c1 | 75.9 |
| C-C | isopropyl radical (C[CH]C) + FC(F)(F)c1c[nH]c2c[c]ccc12 | 101.1 |
| C-C | CC(C)c1ccc2[c]c[nH]c2c1 + F[C](F)F | 119.3 |
| C-F | CC(C)c1ccc2c([C](F)F)c[nH]c2c1 + fluorine atom ([F]) | 121.1 |
| C-H | [CH2]C(C)c1ccc2c(C(F)(F)F)c[nH]c2c1 + hydrogen atom ([H]) | 101.6 |
| C-H | C[C](C)c1ccc2c(C(F)(F)F)c[nH]c2c1 + hydrogen atom ([H]) | 86.5 |
| C-H | CC(C)c1[c]cc2c(C(F)(F)F)c[nH]c2c1 + hydrogen atom ([H]) | 112.5 |
| C-H | CC(C)c1c[c]c2c(C(F)(F)F)c[nH]c2c1 + hydrogen atom ([H]) | 113.8 |
| C-H | CC(C)c1ccc2c(C(F)(F)F)[c][nH]c2c1 + hydrogen atom ([H]) | 120.7 |
| N-H | CC(C)c1ccc2c(c1)[N]C=C2C(F)(F)F + hydrogen atom ([H]) | 94.4 |
| C-H | CC(C)c1[c]c2[nH]cc(C(F)(F)F)c2cc1 + hydrogen atom ([H]) | 113.5 |

## CC(C)c1ccc2c(C(N)=O)c[nH]c2c1

| bond | radicals formed | bond dissociation enthalpy (kcal/mol) |
| --- | --- | --- |
| C-C | methyl radical ([CH3]) + C[CH]c1ccc2c(C(N)=O)c[nH]c2c1 | 75.7 |
| C-C | isopropyl radical (C[CH]C) + NC(=O)c1c[nH]c2c[c]ccc12 | 101.0 |
| C-C | CC(C)c1ccc2[c]c[nH]c2c1 + N[C]=O | 109.4 |
| C-N | CC(C)c1ccc2c([C]=O)c[nH]c2c1 + amino radical ([NH2]) | 96.1 |
| C-H | [CH2]C(C)c1ccc2c(C(N)=O)c[nH]c2c1 + hydrogen atom ([H]) | 101.3 |
| C-H | C[C](C)c1ccc2c(C(N)=O)c[nH]c2c1 + hydrogen atom ([H]) | 86.5 |
| C-H | CC(C)c1[c]cc2c(C(N)=O)c[nH]c2c1 + hydrogen atom ([H]) | 112.4 |
| C-H | CC(C)c1c[c]c2c(C(N)=O)c[nH]c2c1 + hydrogen atom ([H]) | 111.0 |
| N-H | CC(C)c1ccc2c(C([NH])=O)c[nH]c2c1 + hydrogen atom ([H]) | 108.6 |
| C-H | CC(C)c1ccc2c(C(N)=O)[c][nH]c2c1 + hydrogen atom ([H]) | 118.4 |
| N-H | CC(C)c1ccc2c(c1)[N]C=C2C(N)=O + hydrogen atom ([H]) | 91.9 |
| C-H | CC(C)c1[c]c2[nH]cc(C(N)=O)c2cc1 + hydrogen atom ([H]) | 113.0 |